## Conformers (calculated, isolated molecules, atoms numbered as in the SMILES, hydrogens last, machine-learned potential, ±0.1 kcal/mol)

### NC(=O)CC#CCCO

conformer	shape	relative energy (kcal/mol)
1	H10-N1-C2-O3 -180°; N1-C2-C4-C5 -1°; C6-C7-C8-O9 53°; C7-C8-O9-H18 67°; hydrogen bond N1-H···O9 2.27 Å	0.00
2	H10-N1-C2-O3 -178°; N1-C2-C4-C5 -2°; C6-C7-C8-O9 -56°; C7-C8-O9-H18 -174°	0.15
3	H10-N1-C2-O3 -178°; N1-C2-C4-C5 7°; C6-C7-C8-O9 -59°; C7-C8-O9-H18 64°	0.54
4	H10-N1-C2-O3 -179°; N1-C2-C4-C5 0°; C6-C7-C8-O9 -61°; C7-C8-O9-H18 59°	0.64
5	H10-N1-C2-O3 179°; N1-C2-C4-C5 3°; C6-C7-C8-O9 61°; C7-C8-O9-H18 -59°	0.78

18
NC(=O)CC#CCCO conformer 1, 0.00 kcal/mol
N 1.032 -1.207 -1.426
C 2.265 -0.948 -0.942
O 3.289 -1.375 -1.441
C 2.341 -0.064 0.305
C 1.051 0.399 0.798
C -0.076 0.707 1.100
C -1.495 0.982 1.299
C -2.250 0.802 -0.016
O -2.008 -0.466 -0.607
H 0.191 -0.842 -1.007
H 0.971 -1.773 -2.251
H 2.988 0.774 0.048
H 2.866 -0.643 1.064
H -1.651 1.999 1.664
H -1.901 0.306 2.055
H -1.902 1.532 -0.742
H -3.319 0.958 0.146
H -2.390 -1.143 -0.045

18
NC(=O)CC#CCCO conformer 2, 0.15 kcal/mol
N 0.859 -1.814 0.745
C 0.986 -2.416 -0.456
O 1.508 -3.503 -0.615
C 0.438 -1.651 -1.663
C -0.192 -0.379 -1.333
C -0.690 0.635 -0.911
C -1.229 1.822 -0.253
C -0.377 2.195 0.949
O -0.324 1.062 1.810
H 0.396 -0.928 0.860
H 1.190 -2.317 1.548
H 1.274 -1.512 -2.348
H -0.265 -2.320 -2.159
H -1.260 2.667 -0.942
H -2.250 1.627 0.077
H -0.827 3.047 1.463
H 0.626 2.470 0.618
H 0.136 1.315 2.612

18
NC(=O)CC#CCCO conformer 3, 0.54 kcal/mol
N 1.913 0.147 1.697
C 1.041 -0.408 2.568
O 1.370 -0.894 3.631
C -0.429 -0.394 2.154
C -0.703 0.077 0.800
C -0.893 0.497 -0.316
C -1.083 0.925 -1.702
C -0.674 -0.179 -2.673
O 0.676 -0.561 -2.503
H 1.597 0.570 0.845
H 2.881 0.190 1.958
H -0.797 -1.409 2.293
H -0.947 0.227 2.884
H -2.127 1.192 -1.869
H -0.479 1.813 -1.894
H -0.762 0.182 -3.695
H -1.340 -1.038 -2.553
H 0.759 -0.938 -1.624

18
NC(=O)CC#CCCO conformer 4, 0.64 kcal/mol
N -1.837 2.120 -0.062
C -0.700 2.830 -0.228
O -0.678 4.011 -0.509
C 0.608 2.061 -0.047
C 0.479 0.647 0.294
C 0.333 -0.511 0.606
C 0.208 -1.938 0.901
C 0.830 -2.780 -0.210
O 0.202 -2.559 -1.455
H -1.809 1.150 0.191
H -2.714 2.597 -0.158
H 1.164 2.182 -0.976
H 1.171 2.589 0.721
H 0.697 -2.163 1.850
H -0.846 -2.201 0.999
H 0.695 -3.835 0.016
H 1.902 -2.574 -0.267
H 0.295 -1.626 -1.663

### CC(=O)c1ccc(S(C)(=O)=O)c([N+](=O)[O-])c1

conformer	shape	relative energy (kcal/mol)
1	C1-C2-C4-C5 179°; C6-C7-S8-C9 102°; C7-C12-N13-O14 -133°	0.00
2	C1-C2-C4-C5 -1°; C6-C7-S8-C9 -102°; C7-C12-N13-O14 130°	0.22
3	C1-C2-C4-C5 178°; C6-C7-S8-C9 30°; C7-C12-N13-O14 135°	5.41
4	C1-C2-C4-C5 2°; C6-C7-S8-C9 -33°; C7-C12-N13-O14 -130°	6.17

### CSc1c(C=O)c(Cl)c(S)c(C)c1/C=N/O

conformer	shape	relative energy (kcal/mol)
1	C1-S2-C3-C4 -90°; C3-C4-C5-O6 119°; C7-C9-S10-H21 -1°; C11-C13-C14-N15 51°; C14-N15-O16-H26 -179°	0.00
2	C1-S2-C3-C4 87°; C3-C4-C5-O6 -60°; C7-C9-S10-H21 -1°; C11-C13-C14-N15 45°; C14-N15-O16-H26 -178°	0.32
3	C1-S2-C3-C4 -118°; C3-C4-C5-O6 -43°; C7-C9-S10-H21 0°; C11-C13-C14-N15 47°; C14-N15-O16-H26 -179°	0.64
4	C1-S2-C3-C4 70°; C3-C4-C5-O6 -121°; C7-C9-S10-H21 0°; C11-C13-C14-N15 123°; C14-N15-O16-H26 -179°	1.82

### CSc1c(C=O)c(Cl)c(S)c(C)c1/C=N\O

conformer	shape	relative energy (kcal/mol)
1	C1-S2-C3-C4 -109°; C3-C4-C5-O6 -139°; C7-C9-S10-H21 0°; C11-C13-C14-N15 66°; C14-N15-O16-H26 180°	0.00
2	C1-S2-C3-C4 -91°; C3-C4-C5-O6 122°; C7-C9-S10-H21 -1°; C11-C13-C14-N15 65°; C14-N15-O16-H26 180°	0.18
3	C1-S2-C3-C4 84°; C3-C4-C5-O6 -48°; C7-C9-S10-H21 -1°; C11-C13-C14-N15 62°; C14-N15-O16-H26 177°	0.72
4	C1-S2-C3-C4 75°; C3-C4-C5-O6 -114°; C7-C9-S10-H21 -1°; C11-C13-C14-N15 63°; C14-N15-O16-H26 178°	0.73

### CCOC[C@@H](C)N[C@@](S)(NN)Oc1nnc(F)[nH]1

conformer	shape	relative energy (kcal/mol)
1	C1-C2-O3-C4 180°; C2-O3-C4-C5 180°; O3-C4-C5-C6 179°; C4-C5-N7-C8 136°; C5-N7-C8-S9 -61°	0.00
2	C1-C2-O3-C4 -178°; C2-O3-C4-C5 180°; O3-C4-C5-C6 63°; C4-C5-N7-C8 109°; C5-N7-C8-S9 173°	2.62
3	C1-C2-O3-C4 -73°; C2-O3-C4-C5 -173°; O3-C4-C5-C6 58°; C4-C5-N7-C8 167°; C5-N7-C8-S9 -49°; hydrogen bond N18-H···N7 2.20 Å	4.57
4	C1-C2-O3-C4 74°; C2-O3-C4-C5 174°; O3-C4-C5-C6 61°; C4-C5-N7-C8 99°; C5-N7-C8-S9 72°	4.71
5	C1-C2-O3-C4 168°; C2-O3-C4-C5 73°; O3-C4-C5-C6 154°; C4-C5-N7-C8 161°; C5-N7-C8-S9 -169°; hydrogen bond N11-H···N14 2.20 Å	5.05

### O=C(c1cnc(/C=C/N2CCc3ccccc32)cn1)c1ncco1

conformer	shape	relative energy (kcal/mol)
1	O1-C2-C3-C4 25°; N5-C6-C7-C8 1°; C7-C8-N9-C10 -3°; O1-C2-C20-N21 -149°	0.00
2	O1-C2-C3-C4 152°; N5-C6-C7-C8 -2°; C7-C8-N9-C10 2°; O1-C2-C20-N21 167°	0.61
3	O1-C2-C3-C4 20°; N5-C6-C7-C8 0°; C7-C8-N9-C10 1°; O1-C2-C20-N21 33°	0.80
4	O1-C2-C3-C4 -20°; N5-C6-C7-C8 -3°; C7-C8-N9-C10 2°; O1-C2-C20-N21 -33°	0.82
5	O1-C2-C3-C4 28°; N5-C6-C7-C8 -173°; C7-C8-N9-C10 -2°; O1-C2-C20-N21 -152°	2.11